**Reaction enthalpies from bond strengths (computed, isolated molecules, 298.15 K, bond dissociation enthalpies in kJ/mol, machine-learned potential, ±2 kJ/mol)**

CC(C)c1cocc1Cl + C -> CCl + CC(C)c1ccoc1: ΔH 9 kJ/mol
  broken: Cl-C in CC(C)c1cocc1Cl 421, C-H in C 438
  formed: Cl-C in CCl 350, C-H in CC(C)c1ccoc1 500

CC(C)(C)Cc1ccccc1 + F -> CF + CC(C)Cc1ccccc1: ΔH 69 kJ/mol
  broken: C-C in CC(C)(C)Cc1ccccc1 365, F-H in F 570
  formed: C-F in CF 461, C-H in CC(C)Cc1ccccc1 405

FCCC(F)C1CCC1 + Cl -> FCCl + CC(F)C1CCC1: ΔH 35 kJ/mol
  broken: C-C in FCCC(F)C1CCC1 391, Cl-H in Cl 431
  formed: C-Cl in FCCl 355, C-H in CC(F)C1CCC1 432

COC(=O)COCOC(C)=O + OO -> CC(=O)OO + COC(=O)COCO: ΔH -21 kJ/mol
  broken: O-C in COC(=O)COCOC(C)=O 380, O-O in OO 210
  formed: O-O in CC(=O)OO 192, C-O in COC(=O)COCO 419

N#Cc1cnccc1S + O -> N#CO + Sc1ccncc1: ΔH 90 kJ/mol
  broken: C-C in N#Cc1cnccc1S 560, O-H in O 496
  formed: C-O in N#CO 492, C-H in Sc1ccncc1 474

C#Cc1c[nH]c(OC(C)=O)n1 + [H][H] -> CC=O + C#Cc1c[nH]c(O)n1: ΔH 6 kJ/mol
  broken: C-O in C#Cc1c[nH]c(OC(C)=O)n1 275, H-H in [H][H] 435
  formed: C-H in CC=O 373, O-H in C#Cc1c[nH]c(O)n1 331

C1CSC23CCOCC2CCC3C1 + ClCl -> Cl + ClC1COCC2CCC3CCCSC132: ΔH -120 kJ/mol
  broken: H-C in C1CSC23CCOCC2CCC3C1 402, Cl-Cl in ClCl 242
  formed: H-Cl in Cl 431, C-Cl in ClC1COCC2CCC3CCCSC132 333

c1cc2c(o1)CCOC2 + Cl -> Clc1coc2c1COCC2 + [H][H]: ΔH 73 kJ/mol
  broken: C-H in c1cc2c(o1)CCOC2 500, Cl-H in Cl 431
  formed: C-Cl in Clc1coc2c1COCC2 423, H-H in [H][H] 435